# Reaction thermochemistry (calculated, gas phase, 298.15 K, machine-learned potential, ±2 kJ/mol)

reaction: ΔH (kJ/mol), Gibbs energy of reaction (kJ/mol)
NCCc1ccncc1 + methane (C) ⇌ ethylamine (CCN) + Cc1ccncc1: 14, 3
CC1CCCNCC1 + chlorine (ClCl) ⇌ CC1CCCNCC1Cl + hydrogen chloride (Cl): -136, -133
CC(=N)OCC1CC1 + hydrogen ([H][H]) ⇌ CC(N)OCC1CC1: -53, -16
C=CCC(O)=CC(C)=O + bromine (BrBr) ⇌ C=CCC(O)(Br)C(Br)C(C)=O: -64, -14
O=C(O)CC(=O)CO ⇌ O=CC(=O)CC(=O)O + hydrogen ([H][H]): 97, 58
N#CCC(F)Cl + water (O) ⇌ N#CCC(O)F + hydrogen chloride (Cl): -20, -17
COC1CCCC(S)N1 + chlorine (ClCl) ⇌ COC1CCCC(S)(Cl)N1 + hydrogen chloride (Cl): -127, -124
Cc1nnnn1C(N)=O + water (O) ⇌ Cc1nnnn1C(=O)O + ammonia (N): 28, 30
CC(=O)NC=CBr + hydrogen bromide (Br) ⇌ CC(=O)NC(Br)CBr: -58, -14
O=[N+]([O-])COC(F)(F)F + chlorine (ClCl) ⇌ O=[N+]([O-])C(Cl)OC(F)(F)F + hydrogen chloride (Cl): -93, -90
CCOC1SCCS1 + methane (C) ⇌ ethane (CC) + COC1SCCS1: 24, 21
CC(=N)OCCF + chlorine (ClCl) ⇌ CC(=N)OCC(F)Cl + hydrogen chloride (Cl): -130, -127